Geometry of COc1ccc(COCOCP(C)C)cc1, C12H19O3P, computed (gas phase, Å, at the energy minimum)

Rotational constants (GHz): 1.251, 0.156, 0.146

35
C12H19O3P
H -0.4144 -4.2241 2.4808
H -0.9756 1.6207 1.4769
O -0.1494 1.5762 -0.4149
H 0.8608 4.7580 -1.6250
C 1.0585 -3.8841 0.9698
C -1.6155 -0.8682 -0.5362
H 2.3491 -3.3156 -0.6621
C -0.6794 0.9118 0.7032
C -0.1628 -3.6408 1.6067
O -1.8369 0.1859 0.4020
H -1.6423 5.1952 -1.9257
C -1.8561 5.2574 -0.8570
H -2.8964 4.9850 -0.6844
H -2.6058 -1.2816 -0.7197
C -0.9840 2.6303 -0.8804
H 1.1704 5.6319 -0.1091
C 1.4105 -3.1500 -0.1567
H -1.2300 -0.4589 -1.4723
H 1.6175 3.9308 -0.2486
H 0.8164 -1.5926 -1.5047
H -0.6978 2.8170 -1.9174
H 3.7121 -4.2262 0.9200
O 1.8305 -4.8532 1.5290
H 3.5418 -5.8977 1.4983
H -1.7230 6.2888 -0.5334
H -1.9580 -2.4849 1.6166
P -0.7561 4.1673 0.1312
H 0.1202 0.2588 1.0533
H -2.0347 2.3283 -0.8604
C -1.0179 -2.6740 1.1147
C 0.5344 -2.1733 -0.6356
C -0.6821 -1.9255 -0.0193
C 0.8760 4.6745 -0.5368
C 3.0760 -5.1128 0.9125
H 2.9441 -5.4545 -0.1156